**Enthalpies of homolysis (computed, gas phase, 298.15 K, ±0.02 eV)**

**CSCCCCC(C)C**

| bond | radicals formed | enthalpy of homolysis (eV) |
| --- | --- | --- |
| C-H | [CH2]C(C)CCCCSC + [H] (hydrogen atom) | 4.411 |
| C-H | CSCCC[CH]C(C)C + [H] (hydrogen atom) | 4.290 |
| C-H | CSCC[CH]CC(C)C + [H] (hydrogen atom) | 4.271 |
| C-H | CSC[CH]CCC(C)C + [H] (hydrogen atom) | 4.224 |
| C-H | CSCCCC[C](C)C + [H] (hydrogen atom) | 4.195 |
| C-H | [CH2]SCCCCC(C)C + [H] (hydrogen atom) | 4.042 |
| C-H | CS[CH]CCCC(C)C + [H] (hydrogen atom) | 4.019 |
| C-C | [CH2]CCSC + [CH2]C(C)C | 3.843 |
| C-C | C[CH]CCCCSC + [CH3] (methyl radical) | 3.808 |
| C-C | [CH2]CSC + [CH2]CC(C)C | 3.808 |
| C-C | [CH2]CCCSC + C[CH]C (isopropyl radical) | 3.779 |
| C-C | [CH2]SC + [CH2]CCC(C)C | 3.530 |
| C-S | [CH3] (methyl radical) + CC(C)CCCC[S] | 3.163 |
| C-S | C[S] + [CH2]CCCC(C)C | 3.151 |

**CSCCCCC(N)=O**

| bond | radicals formed | enthalpy of homolysis (eV) |
| --- | --- | --- |
| N-H | CSCCCCC([NH])=O + [H] (hydrogen atom) | 4.817 |
| C-N | CSCCCC[C]=O + [NH2] (amino radical) | 4.263 |
| C-H | CSCC[CH]CC(N)=O + [H] (hydrogen atom) | 4.241 |
| C-H | CSC[CH]CCC(N)=O + [H] (hydrogen atom) | 4.209 |
| C-H | CSCCC[CH]C(N)=O + [H] (hydrogen atom) | 4.090 |
| C-H | [CH2]SCCCCC(N)=O + [H] (hydrogen atom) | 4.061 |
| C-H | CS[CH]CCCC(N)=O + [H] (hydrogen atom) | 3.981 |
| C-C | [CH2]CSC + [CH2]CC(N)=O | 3.848 |
| C-C | [CH2]CCCSC + N[C]=O | 3.807 |
| C-C | [CH2]CCSC + [CH2]C(N)=O | 3.754 |
| C-C | [CH2]SC + [CH2]CCC(N)=O | 3.557 |
| C-S | [CH3] (methyl radical) + NC(=O)CCCC[S] | 3.186 |
| C-S | C[S] + [CH2]CCCC(N)=O | 3.171 |